Isomers (computed, isolated molecules, 298.15 K)

**C13H17N (±0.2 kcal/mol)**

{"isomer": "c1ccc(C[C@]23CCC[C@H]2CC3)nc1", "relative_enthalpy_kcal_per_mol": 0.0}
{"isomer": "c1ccc(C[C@]23CCC[C@@H]2CC3)nc1", "relative_enthalpy_kcal_per_mol": 24.4}

**C16H22N2O2 (±0.3 kcal/mol)**

{"isomer": "O=[N+]([O-])[C@]1(CCc2ccccc2)C[C@@H]2CCCN[C@@H]2C1", "relative_enthalpy_kcal_per_mol": 1.3}
{"isomer": "O=[N+]([O-])[C@]1(CCc2ccccc2)C[C@@H]2CCCN[C@H]2C1", "relative_enthalpy_kcal_per_mol": 1.4}
{"isomer": "O=[N+]([O-])[C@]1(CCc2ccccc2)C[C@H]2CCCN[C@H]2C1", "relative_enthalpy_kcal_per_mol": 0.0}
{"isomer": "O=[N+]([O-])[C@]1(CCc2ccccc2)C[C@H]2CCCN[C@@H]2C1", "relative_enthalpy_kcal_per_mol": 1.4}

**C16H19N5OSi (±0.3 kcal/mol)**

{"isomer": "C[Si](C)(C)/C=C(\\OCc1[nH]nc2ccccc12)c1ccnnn1", "relative_enthalpy_kcal_per_mol": 0.0}
{"isomer": "C[Si](C)(C)/C=C(/OCc1[nH]nc2ccccc12)c1ccnnn1", "relative_enthalpy_kcal_per_mol": 0.2}

**C6H9NOS (±0.19 kcal/mol)**

{"isomer": "CS/C=C(/O)CCC#N", "relative_enthalpy_kcal_per_mol": 3.5}
{"isomer": "CS/C=C(\\O)CCC#N", "relative_enthalpy_kcal_per_mol": 0.0}

**C4H6FNO (±0.3 kcal/mol)**

{"isomer": "NC(=O)/C=C/CF", "relative_enthalpy_kcal_per_mol": 0.0}
{"isomer": "C/C=N/C(=O)CF", "relative_enthalpy_kcal_per_mol": 12.1}
{"isomer": "CC(=O)N/C=C\\F", "relative_enthalpy_kcal_per_mol": 2.2}
{"isomer": "CC(=O)C/N=C\\F", "relative_enthalpy_kcal_per_mol": 11.1}
{"isomer": "CC(=O)/C=N/CF", "relative_enthalpy_kcal_per_mol": 13.3}

**C16H27NO4 (±0.3 kcal/mol)**

{"isomer": "CO[C@H]1CCCO[C@H](CC(=O)C2CCCC2)[C@@H]1NC(C)=O", "relative_enthalpy_kcal_per_mol": 0.0}
{"isomer": "CO[C@H]1CCCO[C@@H](CC(=O)C2CCCC2)[C@@H]1NC(C)=O", "relative_enthalpy_kcal_per_mol": 2.7}
{"isomer": "CO[C@H]1CCCO[C@@H](CC(=O)C2CCCC2)[C@H]1NC(C)=O", "relative_enthalpy_kcal_per_mol": 0.4}
{"isomer": "CO[C@H]1CCCO[C@H](CC(=O)C2CCCC2)[C@H]1NC(C)=O", "relative_enthalpy_kcal_per_mol": 0.6}

**C4H12N2O4S2 (±0.5 kcal/mol)**

{"isomer": "CS(=O)(=O)CS(=O)(=O)NCCN", "relative_enthalpy_kcal_per_mol": 2.8}
{"isomer": "CS(=O)(=O)CNS(=O)(=O)CCN", "relative_enthalpy_kcal_per_mol": 0.0}

**C6H10O3Si (±0.5 kcal/mol)**

{"isomer": "CC(=O)CC(=O)CC(=O)[SiH3]", "relative_enthalpy_kcal_per_mol": 19.7}
{"isomer": "C[Si](C)(C)C(=O)C(=O)C=O", "relative_enthalpy_kcal_per_mol": 7.9}
{"isomer": "CC(=O)C(=O)CCC(=O)[SiH3]", "relative_enthalpy_kcal_per_mol": 21.1}
{"isomer": "CC#C[SiH2]OCOC(C)=O", "relative_enthalpy_kcal_per_mol": 0.0}